Tautomeric equilibria (computed, isolated molecules, 298.15 K, machine-learned potential, ±0.03 eV)

| tautomer A | tautomer B | ΔH (A to B) (eV) | ΔG (A to B) (eV) |
| --- | --- | --- | --- |
| CCC(NC(=O)c1ccccc1)C(=O)O | CCC(NC(=O)c1ccccc1)=C(O)O | 0.884 | 0.903 |
| CCC(NC(=O)c1ccccc1)C(=O)O | CCC(N=C(O)c1ccccc1)C(=O)O | 0.570 | 0.602 |
| CCC(NC(=O)c1ccccc1)C(=O)O | CCC(N=C(O)c1ccccc1)=C(O)O | 1.537 | 1.519 |
| CCC(NC(=O)c1ccccc1)C(=O)OC | CCC(N=C(O)c1ccccc1)C(=O)OC | 0.556 | 0.594 |
| CCC(NC(=O)c1ccccc1)C(=O)OC | CCC(NC(=O)c1ccccc1)=C(O)OC | 1.006 | 1.018 |
| CCC(NC(=O)c1ccccc1)C(=O)OC | CCC(N=C(O)c1ccccc1)=C(O)OC | 1.639 | 1.628 |
| CCC(NC(=O)c1ccccc1)C(C)(C)C | CCC(N=C(O)c1ccccc1)C(C)(C)C | 0.568 | 0.577 |
| CCC(NC(=O)c1ccccc1)C(F)(F)F | CCC(N=C(O)c1ccccc1)C(F)(F)F | 0.597 | 0.613 |
| CCC(NC(=O)c1ccccc1)C(N)=O | CCC(N=C(O)c1ccccc1)C(=N)O | 1.168 | 1.158 |
| CCC(NC(=O)c1ccccc1)C(N)=O | CCC(NC(=O)c1ccccc1)=C(N)O | 0.941 | 0.940 |
| CCC(NC(=O)c1ccccc1)C(N)=O | CCC(NC(=O)c1ccccc1)C(=N)O | 0.527 | 0.548 |
| CCC(NC(=O)c1ccccc1)C(N)=O | CCC(N=C(O)c1ccccc1)=C(N)O | 1.525 | 1.494 |
| CCC(NC(=O)c1ccccc1)N(C)C | CCC(N=C(O)c1ccccc1)N(C)C | 0.367 | 0.388 |
| CCC(NC(=O)c1ccccc1)OC | CCC(N=C(O)c1ccccc1)OC | 0.457 | 0.482 |
| CCC(NC(=O)c1ccccc1)OC(C)=O | C=C(O)OC(CC)NC(=O)c1ccccc1 | 1.025 | 1.083 |
| CCC(NC(=O)c1ccccc1)OC(C)=O | CCC(N=C(O)c1ccccc1)OC(C)=O | 0.405 | 0.433 |
| CCC(NC(=O)c1ccccc1)OC(C)=O | C=C(O)OC(CC)N=C(O)c1ccccc1 | 1.622 | 1.667 |